**Bonds broken and formed, calculated (gas phase, 298.15 K, bond dissociation enthalpies in kJ/mol, machine-learned potential, ±1.8 kJ/mol)**

CC(Br)C#N + hydrogen fluoride, F → CC(F)Br + hydrogen cyanide, C#N: ΔH 50 kJ/mol
  broken: C-C in CC(Br)C#N 476, F-H in hydrogen fluoride, F 570
  formed: C-F in CC(F)Br 468, C-H in hydrogen cyanide, C#N 528